# Conformers of CCCCC=[N+]=[N-], computed (isolated molecules, atoms numbered as in the SMILES, hydrogens last, machine-learned potential, ±0.1 kcal/mol)

conformer,shape,relative energy (kcal/mol)
1,C1-C2-C3-C4 -180°; C2-C3-C4-C5 66°; C3-C4-C5-N6 -99°,0.00
2,C1-C2-C3-C4 180°; C2-C3-C4-C5 64°; C3-C4-C5-N6 26°,0.23
3,C1-C2-C3-C4 180°; C2-C3-C4-C5 -179°; C3-C4-C5-N6 -113°,0.23
4,C1-C2-C3-C4 -61°; C2-C3-C4-C5 -60°; C3-C4-C5-N6 100°,0.29
5,C1-C2-C3-C4 -180°; C2-C3-C4-C5 -180°; C3-C4-C5-N6 0°,0.49